## Computed conformers (isolated molecules, atoms numbered as in the SMILES, hydrogens last, from a machine-learned potential, ±0.4 kJ/mol)

### OC[C@H]1CC[C@H]1C(F)(F)F

conformer: shape | relative energy (kJ/mol)
1: H11-O1-C2-C3 76°; O1-C2-C3-C4 180°; C5-C6-C7-F8 169° | 0.00
2: H11-O1-C2-C3 -82°; O1-C2-C3-C4 -38°; C5-C6-C7-F8 -69° | 3.58
3: H11-O1-C2-C3 -179°; O1-C2-C3-C4 73°; C5-C6-C7-F8 170° | 4.53
4: H11-O1-C2-C3 -177°; O1-C2-C3-C4 69°; C5-C6-C7-F8 -72° | 4.56
5: H11-O1-C2-C3 -68°; O1-C2-C3-C4 69°; C5-C6-C7-F8 168° | 5.18

### OC[C@H]1CC[C@@H]1C(F)(F)F

1: H11-O1-C2-C3 -176°; O1-C2-C3-C4 -52°; C5-C6-C7-F8 -171° | 0.00
2: H11-O1-C2-C3 53°; O1-C2-C3-C4 179°; C5-C6-C7-F8 -174° | 2.26
3: H11-O1-C2-C3 77°; O1-C2-C3-C4 -53°; C5-C6-C7-F8 69° | 2.92
4: H11-O1-C2-C3 177°; O1-C2-C3-C4 68°; C5-C6-C7-F8 -52° | 4.67
5: H11-O1-C2-C3 -62°; O1-C2-C3-C4 69°; C5-C6-C7-F8 -52° | 5.22

### CC(=O)O/C=C/OCC1CC1

1: C1-C2-O4-C5 179°; C2-O4-C5-C6 -180°; C5-C6-O7-C8 -2°; C6-O7-C8-C9 -179°; O7-C8-C9-C10 -152° | 0.00
2: C1-C2-O4-C5 -180°; C2-O4-C5-C6 179°; C5-C6-O7-C8 0°; C6-O7-C8-C9 180°; O7-C8-C9-C10 35° | 3.00
3: C1-C2-O4-C5 -180°; C2-O4-C5-C6 179°; C5-C6-O7-C8 0°; C6-O7-C8-C9 -78°; O7-C8-C9-C10 -79° | 4.79
4: C1-C2-O4-C5 180°; C2-O4-C5-C6 -175°; C5-C6-O7-C8 -1°; C6-O7-C8-C9 -79°; O7-C8-C9-C10 178° | 9.14

### CC(=O)O/C=C\OCC1CC1

1: C1-C2-O4-C5 180°; C2-O4-C5-C6 176°; C5-C6-O7-C8 -168°; C6-O7-C8-C9 -177°; O7-C8-C9-C10 -150° | 0.00
2: C1-C2-O4-C5 -179°; C2-O4-C5-C6 -178°; C5-C6-O7-C8 168°; C6-O7-C8-C9 178°; O7-C8-C9-C10 -151° | 0.13
3: C1-C2-O4-C5 180°; C2-O4-C5-C6 -179°; C5-C6-O7-C8 159°; C6-O7-C8-C9 -73°; O7-C8-C9-C10 -78° | 0.18
4: C1-C2-O4-C5 178°; C2-O4-C5-C6 178°; C5-C6-O7-C8 -160°; C6-O7-C8-C9 74°; O7-C8-C9-C10 147° | 0.27
5: C1-C2-O4-C5 180°; C2-O4-C5-C6 180°; C5-C6-O7-C8 4°; C6-O7-C8-C9 177°; O7-C8-C9-C10 82° | 2.00

### CC(=O)N[C@H](N)c1cncc(S(=O)(=O)COC(F)(F)F)n1

1: C1-C2-N4-C5 -175°; C2-N4-C5-N6 -69°; N4-C5-N6-H27 -53°; N4-C5-C7-C8 168°; C10-C11-S12-O13 -2° | 0.00
2: C1-C2-N4-C5 178°; C2-N4-C5-N6 -170°; N4-C5-N6-H27 153°; N4-C5-C7-C8 -105°; C10-C11-S12-O13 7° | 6.92
3: C1-C2-N4-C5 173°; C2-N4-C5-N6 -162°; N4-C5-N6-H27 147°; N4-C5-C7-C8 -97°; C10-C11-S12-O13 -126° | 15.42
4: C1-C2-N4-C5 -172°; C2-N4-C5-N6 -164°; N4-C5-N6-H27 53°; N4-C5-C7-C8 -102°; C10-C11-S12-O13 137° | 17.26
5: C1-C2-N4-C5 -179°; C2-N4-C5-N6 -116°; N4-C5-N6-H27 56°; N4-C5-C7-C8 97°; C10-C11-S12-O13 111° | 18.12